Reaction thermochemistry (computed, gas phase, 298.15 K, from a machine-learned potential, ±3 kJ/mol)

reaction,heat of reaction (kJ/mol),Gibbs energy of reaction (kJ/mol)
SCOc1cccc(Br)c1 + O[N+](=O)[O-] → O=[N+]([O-])c1c(Br)cccc1OCS + O,-89.3,-83.8
SCOc1cccc(Br)c1 + ClCl → SCOc1cc(Cl)cc(Br)c1 + Cl,-119.6,-117.0
SCOc1cccc(Br)c1 + ClCl → SC(Cl)Oc1cccc(Br)c1 + Cl,-114.3,-111.7
SCOc1cccc(Br)c1 + ClCl → SCOc1cccc(Br)c1Cl + Cl,-100.7,-98.2
SCOc1cccc(Br)c1 + O[N+](=O)[O-] → O=[N+]([O-])c1ccc(Br)cc1OCS + O,-99.9,-94.1
SCOc1cccc(Br)c1 + Cl → SCOc1cccc(Cl)c1 + Br,4.5,4.5
O=S(=O)(CCO)NCS → O=CCS(=O)(=O)NCS + [H][H],88.8,51.9
O=S(=O)(CCO)NCS + C → CCS(=O)(=O)NCS + CO,25.7,15.5
O=S(=O)(CCO)NCS + ClCl → O=S(=O)(CCO)NC(S)Cl + Cl,-114.7,-112.3
O=S(=O)(CCO)NCS + ClCl → O=S(=O)(NCS)C(Cl)CO + Cl,-103.0,-101.8
O=S(=O)(CCO)NCS → C=CS(=O)(=O)NCS + O,59.8,10.0
O=S(=O)(CCO)NCS + C → CCO + CS(=O)(=O)NCS,17.6,6.3
NC(=O)CC(=O)c1cccc(S)c1 + O → N + O=C(O)CC(=O)c1cccc(S)c1,14.3,15.1
NC(=O)CC(=O)c1cccc(S)c1 + CN → CN=C(CC(N)=O)c1cccc(S)c1 + O,2.0,7.7
NC(=O)CC(=O)c1cccc(S)c1 + C#N → N#CC(O)(CC(N)=O)c1cccc(S)c1,-42.3,5.9
NC(=O)CC(=O)c1cccc(S)c1 + O[N+](=O)[O-] → NC(=O)CC(=O)c1cc(S)ccc1[N+](=O)[O-] + O,-100.9,-93.5
NC(=O)CC(=O)c1cccc(S)c1 + C → Cc1cccc(S)c1 + NC(=O)CC=O,44.4,29.0
NC(=O)CC(=O)c1cccc(S)c1 + ClCl → NC(=O)CC(=O)c1cccc(S)c1Cl + Cl,-104.6,-100.9
NC(=O)CC(=O)c1cccc(S)c1 + C → CCC(N)=O + O=Cc1cccc(S)c1,36.9,21.9
NC(=O)CC(=O)c1cccc(S)c1 + CO → COC(O)(CC(N)=O)c1cccc(S)c1,-46.5,9.1
C=CC(SC=CCCl)c1ccc(OC)cc1 + Cl → COc1ccc(C(CCCl)SC=CCCl)cc1,-67.5,-20.0
C=CC(SC=CCCl)c1ccc(OC)cc1 + BrBr → C=CC(SC(Br)C(Br)CCl)c1ccc(OC)cc1,-114.5,-61.5
C=CC(SC=CCCl)c1ccc(OC)cc1 + Br → COc1ccc(C(SC=CCCl)C(C)Br)cc1,-76.9,-28.4
C=CC(SC=CCCl)c1ccc(OC)cc1 + C → C=CC + COc1ccc(CSC=CCCl)cc1,16.0,6.7
C=CC(SC=CCCl)c1ccc(OC)cc1 + Cl → C=CC(SCC(Cl)CCl)c1ccc(OC)cc1,-59.8,-12.0
C=CC(SC=CCCl)c1ccc(OC)cc1 + ClCl → C=CC(SC=CC(Cl)Cl)c1ccc(OC)cc1 + Cl,-111.7,-107.3
C=CC(SC=CCCl)c1ccc(OC)cc1 + C → C=CSC(C=C)c1ccc(OC)cc1 + CCCl,18.0,7.1
C=CC(SC=CCCl)c1ccc(OC)cc1 + C=CC=C → COc1ccc(C(SC=CCCl)C2CC=CCC2)cc1,-168.4,-103.0
C=CC1OC(CCO)CCC1Cl → C=CC1=CCCC(CCO)O1 + Cl,39.3,-9.1
C=CC1OC(CCO)CCC1Cl + O → C=CC1OC(CCO)CCC1O + Cl,28.3,27.9
C=CC1OC(CCO)CCC1Cl + O → CC(O)C1OC(CCO)CCC1Cl,-50.9,-6.7
C=CC1OC(CCO)CCC1Cl + Cl → CC(Cl)C1OC(CCO)CCC1Cl,-65.2,-21.1
C=CC1OC(CCO)CCC1Cl + C → C=C + CC1OC(CCO)CCC1Cl,12.9,8.6
C=CC1OC(CCO)CCC1Cl → C=CC1CCC(Cl)C(C=C)O1 + O,50.9,2.1
C=CC1OC(CCO)CCC1Cl + ClCl → C=CC1OC(CC(O)Cl)CCC1Cl + Cl,-131.9,-127.3
C=CC1OC(CCO)CCC1Cl + C=CC=C → OCCC1CCC(Cl)C(C2CC=CCC2)O1,-153.1,-88.9
CCC(O)CC(=O)CF + C → CCC(O)CC(C)=O + CF,8.7,2.9
CCC(O)CC(=O)CF + O → CCC(O)CC(O)(O)CF,-28.8,22.4
CCC(O)CC(=O)CF + CO → CCC(O)CC(O)(CF)OC,-31.7,27.3
CCC(O)CC(=O)CF + [H][H] → CCC(O)CC(O)CF,-70.9,-32.1
CCC(O)CC(=O)CF + ClCl → CC(Cl)C(O)CC(=O)CF + Cl,-126.9,-122.0
CCC(O)CC(=O)CF + CN → CCC(O)CC(CF)=NC + O,-4.5,1.4
CCC(O)CC(=O)CF → CC=CCC(=O)CF + O,52.5,2.1
CCC(O)CC(=O)CF + NO → CCC(O)CC(CF)=NO + O,-44.4,-37.0
CC(=O)NCCCS + ClCl → CC(=O)NCC(Cl)CS + Cl,-132.0,-128.8
CC(=O)NCCCS + O → CC(=O)O + NCCCS,26.1,21.1
CC(=O)NCCCS + ClCl → CC(=O)NCCC(S)Cl + Cl,-121.7,-115.9
CC(=O)NCCCS + C → CCCS + CNC(C)=O,22.8,9.4
CC(=O)Nc1ccc2ccc(S(C)(=O)=O)cc2n1 + O → CC(=O)O + CS(=O)(=O)c1ccc2ccc(N)nc2c1,2.0,-4.0
CC(=O)Nc1ccc2ccc(S(C)(=O)=O)cc2n1 + ClCl → CC(=O)Nc1ccc2ccc(S(C)(=O)=O)c(Cl)c2n1 + Cl,-100.4,-96.6
CC(=O)Nc1ccc2ccc(S(C)(=O)=O)cc2n1 + C → CC + CS(=O)(=O)c1ccc2ccc(NC=O)nc2c1,38.4,37.9
CC(=O)Nc1ccc2ccc(S(C)(=O)=O)cc2n1 + ClCl → CC(=O)Nc1ccc2c(Cl)cc(S(C)(=O)=O)cc2n1 + Cl,-118.6,-116.2
CC(=O)Nc1ccc2ccc(S(C)(=O)=O)cc2n1 + O[N+](=O)[O-] → CC(=O)Nc1ccc2cc([N+](=O)[O-])c(S(C)(=O)=O)cc2n1 + O,-95.9,-88.2
CC(=O)Nc1ccc2ccc(S(C)(=O)=O)cc2n1 + O[N+](=O)[O-] → CC(=O)Nc1ccc2c([N+](=O)[O-])cc(S(C)(=O)=O)cc2n1 + O,-104.2,-98.1
CC(=O)Nc1ccc2ccc(S(C)(=O)=O)cc2n1 + ClCl → CS(=O)(=O)c1ccc2ccc(NC(=O)CCl)nc2c1 + Cl,-108.0,-102.8
CC(=O)Nc1ccc2ccc(S(C)(=O)=O)cc2n1 + ClCl → CC(=O)Nc1ccc2ccc(S(=O)(=O)CCl)cc2n1 + Cl,-96.4,-92.7